Proton affinities, calculated (isolated molecules, 298.15 K, ±1.9 kJ/mol)

**C#CCNCC#N**

ion formed: atom | proton affinity (kJ/mol)
C#CC[NH2+]CC#N: N | 857.2
C#CCNCC#[NH+]: N | 795.7

**C#CCNCC(=O)OC**

C#CC[NH2+]CC(=O)OC: N | 927.5